Calculated bond strengths (gas phase, 298.15 K, some bonds left out, from a machine-learned potential, ±3 kJ/mol)

CC(c1ccc2cc3nnccc3cc2c1)C1CCNCC1:

bond: radicals formed, bond dissociation enthalpy (kJ/mol)
- C-C: [CH3] (methyl radical) + [CH](c1ccc2cc3nnccc3cc2c1)C1CCNCC1, 315.1
- C-C: C[CH]C1CCNCC1 + [c]1ccc2cc3nnccc3cc2c1, 428.8
- C-C: C[CH]c1ccc2cc3nnccc3cc2c1 + [CH]1CCNCC1, 309.3
- C-H: [CH2]C(c1ccc2cc3nnccc3cc2c1)C1CCNCC1 + [H] (hydrogen atom), 425.5
- C-H: C[C](c1ccc2cc3nnccc3cc2c1)C1CCNCC1 + [H] (hydrogen atom), 357.8
- C-H: CC(c1[c]cc2cc3nnccc3cc2c1)C1CCNCC1 + [H] (hydrogen atom), 469.0
- C-H: CC(c1c[c]c2cc3nnccc3cc2c1)C1CCNCC1 + [H] (hydrogen atom), 473.7
- C-H: CC(c1ccc2[c]c3nnccc3cc2c1)C1CCNCC1 + [H] (hydrogen atom), 484.2
- C-H: CC(c1ccc2cc3nn[c]cc3cc2c1)C1CCNCC1 + [H] (hydrogen atom), 465.1
- C-H: CC(c1ccc2cc3nnc[c]c3cc2c1)C1CCNCC1 + [H] (hydrogen atom), 465.4
- C-H: CC(c1ccc2cc3nnccc3[c]c2c1)C1CCNCC1 + [H] (hydrogen atom), 475.4
- C-H: CC(c1[c]c2cc3ccnnc3cc2cc1)C1CCNCC1 + [H] (hydrogen atom), 473.8
- C-H: CC([C]1CCNCC1)c1ccc2cc3nnccc3cc2c1 + [H] (hydrogen atom), 409.3
- C-H: CC(c1ccc2cc3nnccc3cc2c1)C1[CH]CNCC1 + [H] (hydrogen atom), 420.3
- C-H: CC(c1ccc2cc3nnccc3cc2c1)C1C[CH]NCC1 + [H] (hydrogen atom), 384.7
- N-H: CC(c1ccc2cc3nnccc3cc2c1)C1CC[N]CC1 + [H] (hydrogen atom), 399.1

CC(c1ccc2ccsc2c1)c1cn(CNc2nnns2)cn1:

- C-C: [CH3] (methyl radical) + [CH](c1ccc2ccsc2c1)c1cn(CNc2nnns2)cn1, 293.1
- C-C: C[CH]c1cn(CNc2nnns2)cn1 + [c]1ccc2ccsc2c1, 383.3
- C-C: C[CH]c1ccc2ccsc2c1 + [c]1cn(CNc2nnns2)cn1, 401.6
- C-N: CC(C1=C[N]C=N1)c1ccc2ccsc2c1 + [CH2]Nc1nnns1, 298.9
- C-N: [CH2]n1cnc(C(C)c2ccc3ccsc3c2)c1 + [NH]c1nnns1, 315.4
- C-N: CC(c1ccc2ccsc2c1)c1cn(C[NH])cn1 + [c]1nnns1, 457.2
- C-H: [CH2]C(c1ccc2ccsc2c1)c1cn(CNc2nnns2)cn1 + [H] (hydrogen atom), 427.8
- C-H: C[C](c1ccc2ccsc2c1)c1cn(CNc2nnns2)cn1 + [H] (hydrogen atom), 340.4
- C-H: CC(c1[c]cc2ccsc2c1)c1cn(CNc2nnns2)cn1 + [H] (hydrogen atom), 474.5
- C-H: CC(c1c[c]c2ccsc2c1)c1cn(CNc2nnns2)cn1 + [H] (hydrogen atom), 471.3
- C-H: CC(c1ccc2[c]csc2c1)c1cn(CNc2nnns2)cn1 + [H] (hydrogen atom), 483.7
- C-H: CC(c1ccc2c[c]sc2c1)c1cn(CNc2nnns2)cn1 + [H] (hydrogen atom), 489.5
- C-H: CC(c1[c]c2sccc2cc1)c1cn(CNc2nnns2)cn1 + [H] (hydrogen atom), 473.1
- C-H: CC(c1ccc2ccsc2c1)c1[c]n(CNc2nnns2)cn1 + [H] (hydrogen atom), 501.4
- C-H: CC(c1ccc2ccsc2c1)c1cn([CH]Nc2nnns2)cn1 + [H] (hydrogen atom), 389.6
- N-H: CC(c1ccc2ccsc2c1)c1cn(C[N]c2nnns2)cn1 + [H] (hydrogen atom), 402.7
- C-H: CC(c1ccc2ccsc2c1)c1cn(CNc2nnns2)[c]n1 + [H] (hydrogen atom), 485.2

CC(c1ccc2nncnc2c1)C1COCOC1:

- C-C: [CH3] (methyl radical) + [CH](c1ccc2nncnc2c1)C1COCOC1, 316.6
- C-C: C[CH]C1COCOC1 + [c]1ccc2nncnc2c1, 425.2
- C-C: C[CH]c1ccc2nncnc2c1 + [CH]1COCOC1, 320.7
- C-H: [CH2]C(c1ccc2nncnc2c1)C1COCOC1 + [H] (hydrogen atom), 424.5
- C-H: C[C](c1ccc2nncnc2c1)C1COCOC1 + [H] (hydrogen atom), 362.9
- C-H: CC(c1[c]cc2nncnc2c1)C1COCOC1 + [H] (hydrogen atom), 469.9
- C-H: CC(c1c[c]c2nncnc2c1)C1COCOC1 + [H] (hydrogen atom), 481.2
- C-H: CC(c1ccc2nn[c]nc2c1)C1COCOC1 + [H] (hydrogen atom), 461.2
- C-H: CC(c1[c]c2ncnnc2cc1)C1COCOC1 + [H] (hydrogen atom), 480.7
- C-H: CC([C]1COCOC1)c1ccc2nncnc2c1 + [H] (hydrogen atom), 418.2
- C-H: CC(c1ccc2nncnc2c1)C1[CH]OCOC1 + [H] (hydrogen atom), 403.4
- C-H: CC(c1ccc2nncnc2c1)C1CO[CH]OC1 + [H] (hydrogen atom), 402.8

CC(c1cccc(OC(=O)c2ccc[nH]2)c1)c1nn[nH]n1:

- C-C: [CH3] (methyl radical) + O=C(Oc1cccc([CH]c2nn[nH]n2)c1)c1ccc[nH]1, 302.3
- C-C: C[CH]c1nn[nH]n1 + O=C(Oc1c[c]ccc1)c1ccc[nH]1, 388.4
- C-O: CC(c1c[c]ccc1)c1nn[nH]n1 + [O]C(=O)c1ccc[nH]1, 428.1
- C-O: CC(c1cccc([O])c1)c1nn[nH]n1 + O=[C]c1ccc[nH]1, 321.5
- C-C: CC(c1cccc(O[C]=O)c1)c1nn[nH]n1 + [c]1ccc[nH]1, 491.1
- C-C: C[CH]c1cccc(OC(=O)c2ccc[nH]2)c1 + [c]1nn[nH]n1, 428.6
- C-H: [CH2]C(c1cccc(OC(=O)c2ccc[nH]2)c1)c1nn[nH]n1 + [H] (hydrogen atom), 430.2
- C-H: C[C](c1cccc(OC(=O)c2ccc[nH]2)c1)c1nn[nH]n1 + [H] (hydrogen atom), 346.9
- C-H: CC(c1[c]ccc(OC(=O)c2ccc[nH]2)c1)c1nn[nH]n1 + [H] (hydrogen atom), 474.3
- C-H: CC(c1c[c]cc(OC(=O)c2ccc[nH]2)c1)c1nn[nH]n1 + [H] (hydrogen atom), 472.4
- C-H: CC(c1cc[c]c(OC(=O)c2ccc[nH]2)c1)c1nn[nH]n1 + [H] (hydrogen atom), 477.4
- C-H: CC(c1cccc(OC(=O)c2[c]cc[nH]2)c1)c1nn[nH]n1 + [H] (hydrogen atom), 502.9
- C-H: CC(c1cccc(OC(=O)c2c[c]c[nH]2)c1)c1nn[nH]n1 + [H] (hydrogen atom), 500.5
- C-H: CC(c1cccc(OC(=O)c2cc[c][nH]2)c1)c1nn[nH]n1 + [H] (hydrogen atom), 501.4
- N-H: CC(c1cccc(OC(=O)C2=CC=C[N]2)c1)c1nn[nH]n1 + [H] (hydrogen atom), 423.4
- C-H: CC(c1[c]c(OC(=O)c2ccc[nH]2)ccc1)c1nn[nH]n1 + [H] (hydrogen atom), 475.7
- N-H: CC(C1=N[N]N=N1)c1cccc(OC(=O)c2ccc[nH]2)c1 + [H] (hydrogen atom), 456.4

CC(c1cccc(OCOC(F)(F)F)c1)C1CCO1:

- C-C: [CH3] (methyl radical) + FC(F)(F)OCOc1cccc([CH]C2CCO2)c1, 331.8
- C-O: CC(c1c[c]ccc1)C1CCO1 + [O]COC(F)(F)F, 419.1
- C-O: CC(c1cccc([O])c1)C1CCO1 + [CH2]OC(F)(F)F, 291.0
- C-O: [CH2]Oc1cccc(C(C)C2CCO2)c1 + [O]C(F)(F)F, 412.6
- C-O: CC(c1cccc(OC[O])c1)C1CCO1 + F[C](F)F, 426.4
- C-F: CC(c1cccc(OCO[C](F)F)c1)C1CCO1 + [F] (fluorine atom), 533.9
- C-C: C[CH]c1cccc(OCOC(F)(F)F)c1 + [CH]1CCO1, 317.6
- C-H: [CH2]C(c1cccc(OCOC(F)(F)F)c1)C1CCO1 + [H] (hydrogen atom), 425.5
- C-H: C[C](c1cccc(OCOC(F)(F)F)c1)C1CCO1 + [H] (hydrogen atom), 377.7
- C-H: CC(c1[c]ccc(OCOC(F)(F)F)c1)C1CCO1 + [H] (hydrogen atom), 473.6
- C-H: CC(c1c[c]cc(OCOC(F)(F)F)c1)C1CCO1 + [H] (hydrogen atom), 470.9
- C-H: CC(c1cc[c]c(OCOC(F)(F)F)c1)C1CCO1 + [H] (hydrogen atom), 474.1
- C-H: CC(c1cccc(O[CH]OC(F)(F)F)c1)C1CCO1 + [H] (hydrogen atom), 416.2
- C-H: CC(c1[c]c(OCOC(F)(F)F)ccc1)C1CCO1 + [H] (hydrogen atom), 470.0
- C-H: CC([C]1CCO1)c1cccc(OCOC(F)(F)F)c1 + [H] (hydrogen atom), 395.7
- C-H: CC(c1cccc(OCOC(F)(F)F)c1)C1[CH]CO1 + [H] (hydrogen atom), 426.6
- C-H: CC(c1cccc(OCOC(F)(F)F)c1)C1C[CH]O1 + [H] (hydrogen atom), 399.0

CC(c1ccccc1)C1CC2CCCCC2C1:

- C-C: [CH3] (methyl radical) + [CH](c1ccccc1)C1CC2CCCCC2C1, 322.6
- C-C: C[CH]C1CC2CCCCC2C1 + [c]1ccccc1 (phenyl radical), 425.1
- C-C: C[CH]c1ccccc1 + [CH]1CC2CCCCC2C1, 307.7
- C-H: [CH2]C(c1ccccc1)C1CC2CCCCC2C1 + [H] (hydrogen atom), 424.5
- C-H: C[C](c1ccccc1)C1CC2CCCCC2C1 + [H] (hydrogen atom), 367.3
- C-H: CC(c1[c]cccc1)C1CC2CCCCC2C1 + [H] (hydrogen atom), 468.0
- C-H: CC(c1c[c]ccc1)C1CC2CCCCC2C1 + [H] (hydrogen atom), 470.0
- C-H: CC(c1cc[c]cc1)C1CC2CCCCC2C1 + [H] (hydrogen atom), 472.1
- C-H: CC([C]1CC2CCCCC2C1)c1ccccc1 + [H] (hydrogen atom), 398.5
- C-H: CC(c1ccccc1)C1[CH]C2CCCCC2C1 + [H] (hydrogen atom), 410.1
- C-H: CC(c1ccccc1)C1C[C]2CCCCC2C1 + [H] (hydrogen atom), 394.7
- C-H: CC(c1ccccc1)C1CC2[CH]CCCC2C1 + [H] (hydrogen atom), 417.1
- C-H: CC(c1ccccc1)C1CC2C[CH]CCC2C1 + [H] (hydrogen atom), 413.8